# Bond lengths and angles of CO[C@]1(S)CCC[C@@H](CO)C[C@H]1S[C@H]1Cc2cnc(N)nc2C1, calculated (gas phase, atoms numbered as in the SMILES, hydrogens last)

| bond | length (Å) |
| --- | --- |
| C1-O2 | 1.417 |
| O2-C3 | 1.423 |
| C3-S4 | 1.830 |
| C3-C5 | 1.536 |
| C5-C6 | 1.529 |
| C6-C7 | 1.525 |
| C7-C8 | 1.523 |
| C8-C9 | 1.526 |
| C9-O10 | 1.416 |
| C8-C11 | 1.533 |
| C11-C12 | 1.535 |
| C12-S13 | 1.830 |
| S13-C14 | 1.820 |
| C14-C15 | 1.551 |
| C15-C16 | 1.502 |
| C16:C17 | 1.382 |
| C17:N18 | 1.338 |
| N18:C19 | 1.335 |
| C19-N20 | 1.379 |
| C19:N21 | 1.342 |
| N21:C22 | 1.326 |
| C22-C23 | 1.498 |
| C12-C3 | 1.547 |
| C23-C14 | 1.546 |
| C22:C16 | 1.393 |
| C1-H24 | 1.090 |
| C1-H25 | 1.087 |
| C1-H26 | 1.090 |
| S4-H27 | 1.339 |
| C5-H28 | 1.092 |
| C5-H29 | 1.089 |
| C6-H30 | 1.093 |
| C6-H31 | 1.091 |
| C7-H32 | 1.096 |
| C7-H33 | 1.090 |
| C8-H34 | 1.097 |
| C9-H35 | 1.095 |
| C9-H36 | 1.092 |
| O10-H37 | 0.964 |
| C11-H38 | 1.094 |
| C11-H39 | 1.091 |
| C12-H40 | 1.089 |
| C14-H41 | 1.089 |
| C15-H42 | 1.090 |
| C15-H43 | 1.093 |
| C17-H44 | 1.083 |
| N20-H45 | 1.006 |
| N20-H46 | 1.006 |
| C23-H47 | 1.094 |
| C23-H48 | 1.087 |

| angle | value (degrees) |
| --- | --- |
| C1-O2-C3 | 120.4 |
| O2-C3-S4 | 115.0 |
| O2-C3-C5 | 104.7 |
| O2-C3-C12 | 108.4 |
| S4-C3-C5 | 102.9 |
| S4-C3-C12 | 113.2 |
| C5-C3-C12 | 112.3 |
| C3-C5-C6 | 115.7 |
| C5-C6-C7 | 112.7 |
| C6-C7-C8 | 114.9 |
| C7-C8-C9 | 110.6 |
| C7-C8-C11 | 114.7 |
| C9-C8-C11 | 109.3 |
| C8-C9-O10 | 113.2 |